# Proton affinities, computed (isolated molecules, 298.15 K, ±0.02 eV)

## N#CC1CCCC1OP(=O)(O)O

ion formed: atom, proton affinity (eV)
N#CC1CCCC1OP(O)(O)=[OH+]: O, 9.137
[NH+]#CC1CCCC1OP(=O)(O)O: N, 8.593
N#CC1CCCC1OP(=O)(O)[OH2+]: O, 8.027
N#CC1CCCC1[OH+]P(=O)(O)O: O, 7.763

## N#CC1CCCC1O[N+](=O)[O-]

[NH+]#CC1CCCC1O[N+](=O)[O-]: N, 8.280